Heats of reaction, calculated (isolated molecules, 298.15 K, from a machine-learned potential, ±0.03 eV)

| reaction | ΔH (eV) |
| --- | --- |
| C=CCC=NOC(C)=O + [H][H] → C=CCCNOC(C)=O | -0.843 |
| C=CCC=NOC(C)=O + C=CC=C → CC(=O)ON=CCC1CC=CCC1 | -1.761 |
| C=CCC=NOC(C)=O + Br → CC(=O)ON=CCCCBr | -0.765 |
| C=CCC=NOC(C)=O + ClCl → C=CCC=NOC(=O)CCl + Cl | -0.991 |
| N#CC1CCCC(C2CC2)N1 + O → NC(=O)C1CCCC(C2CC2)N1 | -0.837 |
| N#CC1CCCC(C2CC2)N1 + ClCl → N#CC1CCC(Cl)C(C2CC2)N1 + Cl | -1.311 |
| N#CC1CCCC(C2CC2)N1 + C → C#N + CC1CCCC(C2CC2)N1 | 0.346 |
| N#CC1CCCC(C2CC2)N1 + ClCl → N#CC1CC(Cl)CC(C2CC2)N1 + Cl | -1.243 |
| O=S(=O)(c1nnc[nH]1)c1nnco1 + O[N+](=O)[O-] → O=[N+]([O-])c1nnc(S(=O)(=O)c2nnco2)[nH]1 + O | -0.800 |
| O=S(=O)(c1nnc[nH]1)c1nnco1 + O[N+](=O)[O-] → O=[N+]([O-])c1nnc(S(=O)(=O)c2nnc[nH]2)o1 + O | -0.540 |
| O=S(=O)(c1nnc[nH]1)c1nnco1 + ClCl → O=S(=O)(c1nnc(Cl)[nH]1)c1nnco1 + Cl | -1.073 |
| O=S(=O)(c1nnc[nH]1)c1nnco1 + ClCl → O=S(=O)(c1nnc[nH]1)c1nnc(Cl)o1 + Cl | -1.025 |
| CN(C)N1CCN(CO)CC1 + ClCl → CN(CCl)N1CCN(CO)CC1 + Cl | -1.426 |
| CN(C)N1CCN(CO)CC1 → CN(C)N1CCN(C=O)CC1 + [H][H] | 0.062 |
| CN(C)N1CCN(CO)CC1 + ClCl → CN(C)N1CCN(CO)C(Cl)C1 + Cl | -1.485 |
| O=S(=O)(Nc1cnsc1)c1ccnnn1 + ClCl → O=S(=O)(Nc1csnc1Cl)c1ccnnn1 + Cl | -1.261 |
| O=S(=O)(Nc1cnsc1)c1ccnnn1 + O[N+](=O)[O-] → O=[N+]([O-])c1nscc1NS(=O)(=O)c1ccnnn1 + O | -1.119 |
| O=S(=O)(Nc1cnsc1)c1ccnnn1 + ClCl → O=S(=O)(Nc1cnsc1)c1nnncc1Cl + Cl | -1.038 |
| O=S(=O)(Nc1cnsc1)c1ccnnn1 + O[N+](=O)[O-] → O=[N+]([O-])c1cnnnc1S(=O)(=O)Nc1cnsc1 + O | -0.669 |
| OCCC=NCc1ccccc1 + C → C=NCc1ccccc1 + CCCO | 0.507 |
| OCCC=NCc1ccccc1 + ClCl → OCCC=NCc1ccc(Cl)cc1 + Cl | -1.268 |
| OCCC=NCc1ccccc1 + ClCl → OC(Cl)CC=NCc1ccccc1 + Cl | -1.367 |
| OCCC=NCc1ccccc1 + ClCl → OCCC=NCc1cccc(Cl)c1 + Cl | -1.273 |
| Cc1cc(N)cc(S)c1 + ClCl → Nc1cc(S)cc(CCl)c1 + Cl | -1.169 |
| Cc1cc(N)cc(S)c1 + O[N+](=O)[O-] → Cc1cc(S)cc(N)c1[N+](=O)[O-] + O | -1.297 |
| Cc1cc(N)cc(S)c1 + ClCl → Cc1cc(S)cc(N)c1Cl + Cl | -1.345 |
| Cc1cc(N)cc(S)c1 + O[N+](=O)[O-] → Cc1cc(N)cc(S)c1[N+](=O)[O-] + O | -1.209 |
| OC1CCN(Cc2ccccc2)CC1 → C1=CCN(Cc2ccccc2)CC1 + O | 0.481 |
| OC1CCN(Cc2ccccc2)CC1 + ClCl → OC1CCN(Cc2ccccc2)CC1Cl + Cl | -1.384 |
| OC1CCN(Cc2ccccc2)CC1 + ClCl → OC1CCN(Cc2ccccc2Cl)CC1 + Cl | -1.253 |
| OC1CCN(Cc2ccccc2)CC1 + O[N+](=O)[O-] → O=[N+]([O-])c1cccc(CN2CCC(O)CC2)c1 + O | -1.345 |